## Torsional profiles, calculated (isolated molecules, the rest relaxed at each angle, atoms numbered as in the SMILES, hydrogens last, from a machine-learned potential, ±0.1 kcal/mol)

### CC#CC(=O)C(=O)c1ccccc1

C3-C4-C6-O7 angle (degrees)	energy (kcal/mol)
-150	3.5
-120	2.0
-90	1.2
-60	0.3
-30	0.0
0	0.8
30	0.0
60	0.3
90	1.2
120	2.0
150	3.5
180	5.3

### CC(=O)C[C@@H]1CC(=O)N1

C1-C2-C4-C5 angle (degrees)	energy (kcal/mol)
-150	0.8
-120	1.7
-90	1.5
-60	1.9
-30	2.3
0	2.9
30	2.6
60	2.1
90	1.7
120	1.1
150	0.5
180	0.0

### CC(=C=O)Oc1ccccc1

C2-O5-C6-C7 angle (degrees)	energy (kcal/mol)
-150	0.3
-120	1.7
-90	2.8
-60	1.6
-30	0.3
0	0.2
30	0.3
60	1.6
90	2.8
120	1.7
150	0.3
180	0.2

### CN(C)[C@@H]1CC[C@@H](C(F)F)C1=O

C1-N2-C4-C5 angle (degrees)	energy (kcal/mol)
-150	0.2
-120	3.2
-90	3.3
-60	0.3
-30	1.2
0	4.7
30	2.9
60	0.7
90	3.2
120	8.2
150	6.3
180	1.2

### C=CC(=C)CF

C2-C3-C5-F6 angle (degrees)	energy (kcal/mol)
-150	1.5
-120	3.1
-90	1.6
-60	0.4
-30	2.9
0	5.2
30	2.9
60	0.4
90	1.6
120	3.1
150	1.5
180	0.0